## Calculated bonds broken and formed (gas phase, 298.15 K, bond dissociation enthalpies in kJ/mol, from a machine-learned potential, ±2 kJ/mol)

CP(C)CC(N)(C#N)[Si](C)(C)C + C (methane) -> CC(N)(C#N)[Si](C)(C)C + CP(C)C: ΔH 10.2 kJ/mol
  broken: C-C in CP(C)CC(N)(C#N)[Si](C)(C)C 273.0, C-H in C (methane) 438.0
  formed: C-C in CC(N)(C#N)[Si](C)(C)C 293.1, C-H in CP(C)C 407.7